Effects of one substituent (computed, gas phase, 298.15 K, from a machine-learned potential, ±0.6 kcal/mol)

Bond dissociation enthalpy:

| substituent | molecule | product | bond dissociation enthalpy (kcal/mol) |
| --- | --- | --- | --- |
| H | 2-isopropylthiophene, CC(C)c1cccs1 | CC(C)c1[c]ccs1 + [H] | 115.2 |
| ethynyl | C#Cc1ccc(C(C)C)s1 | C#Cc1c[c]c(C(C)C)s1 + [H] | 115.5 |
| fluoro | CC(C)c1ccc(F)s1 | CC(C)c1[c]cc(F)s1 + [H] | 115.2 |
| methyl | Cc1ccc(C(C)C)s1 | Cc1c[c]c(C(C)C)s1 + [H] | 115.0 |
| 4-fluorophenyl | CC(C)c1ccc(-c2ccc(F)cc2)s1 | CC(C)c1[c]cc(-c2ccc(F)cc2)s1 + [H] | 115.2 |
| bromo | CC(C)c1ccc(Br)s1 | CC(C)c1[c]cc(Br)s1 + [H] | 115.1 |
| phenyl | CC(C)c1ccc(-c2ccccc2)s1 | CC(C)c1[c]cc(-c2ccccc2)s1 + [H] | 115.1 |
| aminomethyl | CC(C)c1ccc(CN)s1 | CC(C)c1[c]cc(CN)s1 + [H] | 115.0 |
| tert-butyl | CC(C)c1ccc(C(C)(C)C)s1 | CC(C)c1[c]cc(C(C)(C)C)s1 + [H] | 114.9 |
| vinyl | C=Cc1ccc(C(C)C)s1 | C=Cc1c[c]c(C(C)C)s1 + [H] | 115.3 |
| acetamido | CC(=O)Nc1ccc(C(C)C)s1 | CC(=O)Nc1c[c]c(C(C)C)s1 + [H] | 115.1 |

| substituent | molecule | product | bond dissociation enthalpy (kcal/mol) |
| --- | --- | --- | --- |
| benzyl | CC(=O)NCC(C)CCc1ccccc1 | C[C](CCc1ccccc1)CNC(C)=O + [H] | 98.1 |
| ethyl | CCCC(C)CNC(C)=O | CCC[C](C)CNC(C)=O + [H] | 97.6 |
| carbamoyl | CC(=O)NCC(C)CC(N)=O | C[C](CNC(C)=O)CC(N)=O + [H] | 96.3 |
| trifluoromethyl | CC(=O)NCC(C)CC(F)(F)F | C[C](CNC(C)=O)CC(F)(F)F + [H] | 97.6 |
| phenyl | CC(=O)NCC(C)Cc1ccccc1 | C[C](CNC(C)=O)Cc1ccccc1 + [H] | 97.4 |
| acetamido | CC(=O)NCC(C)CNC(C)=O | C[C](CNC(C)=O)CNC(C)=O + [H] | 98.7 |
| acetoxy | CC(=O)NCC(C)COC(C)=O | C[C](CNC(C)=O)COC(C)=O + [H] | 96.0 |
| tert-butyl | CC(=O)NCC(C)CC(C)(C)C | C[C](CNC(C)=O)CC(C)(C)C + [H] | 96.2 |
| aminomethyl | CC(=O)NCC(C)CCN | C[C](CCN)CNC(C)=O + [H] | 99.0 |
| isopropyl | CC(=O)NCC(C)CC(C)C | C[C](CNC(C)=O)CC(C)C + [H] | 97.1 |
| fluoro | CC(=O)NCC(C)CF | C[C](CF)CNC(C)=O + [H] | 97.8 |
| methylsulfonyl | CC(=O)NCC(C)CS(C)(=O)=O | C[C](CNC(C)=O)CS(C)(=O)=O + [H] | 95.6 |

Deprotonation enthalpy:

| substituent | molecule | product | deprotonation enthalpy (kcal/mol) |
| --- | --- | --- | --- |
| carboxy | O=C(O)CNC(=O)c1cccc(O)c1 | O=C(O)[CH-]NC(=O)c1cccc(O)c1 | 352.2 |
| formyl | O=CCNC(=O)c1cccc(O)c1 | O=C[CH-]NC(=O)c1cccc(O)c1 | 345.8 |
| nitro | O=C(NC[N+](=O)[O-])c1cccc(O)c1 | O=C(N[CH-][N+](=O)[O-])c1cccc(O)c1 | 340.9 |
| cyano | N#CCNC(=O)c1cccc(O)c1 | N#C[CH-]NC(=O)c1cccc(O)c1 | 355.6 |
| methoxycarbonyl | COC(=O)CNC(=O)c1cccc(O)c1 | COC(=O)[CH-]NC(=O)c1cccc(O)c1 | 355.3 |
| carbamoyl | NC(=O)CNC(=O)c1cccc(O)c1 | NC(=O)[CH-]NC(=O)c1cccc(O)c1 | 357.8 |
| acetyl | CC(=O)CNC(=O)c1cccc(O)c1 | CC(=O)[CH-]NC(=O)c1cccc(O)c1 | 348.5 |
| methylsulfonyl | CS(=O)(=O)CNC(=O)c1cccc(O)c1 | CS(=O)(=O)[CH-]NC(=O)c1cccc(O)c1 | 359.3 |